Enthalpies of isomers of C11H23NO2, computed (gas phase, 298.15 K, machine-learned potential, ±0.2 kcal/mol)

isomer,relative enthalpy (kcal/mol)
CCO[C@@H]1C[C@H](N[C@H](O)C(C)(C)C)C1,0.0
CCO[C@@H]1C[C@@H](N[C@H](O)C(C)(C)C)C1,0.7